# Bonds broken and formed, calculated (isolated molecules, 298.15 K, bond dissociation enthalpies in kcal/mol, ±0.5 kcal/mol)

CCC1NC1C(N)=O + hydrogen peroxide (OO) -> NC(=O)C1NC1CO + methanol (CO); broken C-C in CCC1NC1C(N)=O 87.1, O-O in hydrogen peroxide (OO) 50.1; formed C-O in NC(=O)C1NC1CO 93.6, C-O in methanol (CO) 91.8; ΔH 137.2 - 185.4 = -48.2 kcal/mol

CCC1NC1N(C)C + hydrogen ([H][H]) -> CCC1CN1 + dimethylamine (CNC); broken C-N in CCC1NC1N(C)C 88.5, H-H in hydrogen ([H][H]) 104.1; formed C-H in CCC1CN1 104.7, N-H in dimethylamine (CNC) 93.8; ΔH 192.6 - 198.5 = -5.9 kcal/mol